## Conformers, calculated (gas phase, atoms numbered as in the SMILES, hydrogens last, machine-learned potential, ±0.4 kJ/mol)

### OC(O)(CCl)c1ccco1

| conformer | shape | relative energy (kJ/mol) |
| --- | --- | --- |
| 1 | H11-O1-C2-O3 67°; O1-C2-O3-H12 58°; O1-C2-C4-Cl5 55°; O1-C2-C6-C7 1° | 0.00 |
| 2 | H11-O1-C2-O3 -74°; O1-C2-O3-H12 -46°; O1-C2-C4-Cl5 -52°; O1-C2-C6-C7 129° | 1.17 |
| 3 | H11-O1-C2-O3 -166°; O1-C2-O3-H12 -65°; O1-C2-C4-Cl5 58°; O1-C2-C6-C7 10° | 5.16 |
| 4 | H11-O1-C2-O3 -66°; O1-C2-O3-H12 -54°; O1-C2-C4-Cl5 -63°; O1-C2-C6-C7 12° | 11.70 |
| 5 | H11-O1-C2-O3 -71°; O1-C2-O3-H12 71°; O1-C2-C4-Cl5 -62°; O1-C2-C6-C7 59° | 13.82 |

### C=CC/C=C\CBr

| conformer | shape | relative energy (kJ/mol) |
| --- | --- | --- |
| 1 | C1-C2-C3-C4 -11°; C2-C3-C4-C5 104°; C4-C5-C6-Br7 106° | 0.00 |
| 2 | C1-C2-C3-C4 -115°; C2-C3-C4-C5 -115°; C4-C5-C6-Br7 103° | 0.53 |
| 3 | C1-C2-C3-C4 -13°; C2-C3-C4-C5 102°; C4-C5-C6-Br7 -112° | 1.00 |
| 4 | C1-C2-C3-C4 114°; C2-C3-C4-C5 110°; C4-C5-C6-Br7 111° | 1.15 |
| 5 | C1-C2-C3-C4 -124°; C2-C3-C4-C5 89°; C4-C5-C6-Br7 100° | 2.00 |

### O=[N+]([O-])c1ccc([C@@H]2CCC=C[C@H]2CCl)cc1

| conformer | shape | relative energy (kJ/mol) |
| --- | --- | --- |
| 1 | O1-N2-C4-C5 -179°; C6-C7-C8-C9 57°; C12-C13-C14-Cl15 63° | 0.00 |
| 2 | O1-N2-C4-C5 1°; C6-C7-C8-C9 65°; C12-C13-C14-Cl15 -66° | 2.86 |
| 3 | O1-N2-C4-C5 -1°; C6-C7-C8-C9 94°; C12-C13-C14-Cl15 -169° | 4.71 |
| 4 | O1-N2-C4-C5 -1°; C6-C7-C8-C9 -83°; C12-C13-C14-Cl15 -60° | 9.34 |
| 5 | O1-N2-C4-C5 0°; C6-C7-C8-C9 65°; C12-C13-C14-Cl15 -166° | 9.98 |

### C#CC[C@@](O)(C#N)CCc1ccccc1

| conformer | shape | relative energy (kJ/mol) |
| --- | --- | --- |
| 1 | C2-C3-C4-O5 -54°; C3-C4-O5-H19 52°; C3-C4-C8-C9 -180°; C4-C8-C9-C10 -178°; C8-C9-C10-C11 -94° | 0.00 |
| 2 | C2-C3-C4-O5 -54°; C3-C4-O5-H19 48°; C3-C4-C8-C9 -79°; C4-C8-C9-C10 63°; C8-C9-C10-C11 -110° | 0.32 |
| 3 | C2-C3-C4-O5 -56°; C3-C4-O5-H19 52°; C3-C4-C8-C9 71°; C4-C8-C9-C10 -72°; C8-C9-C10-C11 121° | 5.84 |
| 4 | C2-C3-C4-O5 58°; C3-C4-O5-H19 -51°; C3-C4-C8-C9 -178°; C4-C8-C9-C10 -177°; C8-C9-C10-C11 89° | 5.96 |

### C(=C/[C@@H]1CC[C@@H]2NCC[C@H]2S1)/C1CCCCCC1

| conformer | shape | relative energy (kJ/mol) |
| --- | --- | --- |
| 1 | C1-C2-C3-C4 -163°; C2-C1-C12-C13 122°; C2 on C3 axial; N7 on C6 equatorial; C9 on C10 equatorial | 0.00 |
| 2 | C1-C2-C3-C4 -142°; C2-C1-C12-C13 133°; C2 on C3 axial; N7 on C6 equatorial; C9 on C10 equatorial | 1.32 |
| 3 | C1-C2-C3-C4 -86°; C2-C1-C12-C13 -111°; C2 on C3 axial; N7 on C6 equatorial; C9 on C10 equatorial | 2.03 |
| 4 | C1-C2-C3-C4 -94°; C2-C1-C12-C13 -125°; C2 on C3 axial; N7 on C6 equatorial; C9 on C10 equatorial | 3.79 |
| 5 | C1-C2-C3-C4 -17°; C2-C1-C12-C13 131°; C2 on C3 axial; N7 on C6 equatorial; C9 on C10 equatorial | 11.30 |

### C(=C/[C@@H]1CC[C@H]2NCC[C@@H]2S1)/C1CCCCCC1

| conformer | shape | relative energy (kJ/mol) |
| --- | --- | --- |
| 1 | C1-C2-C3-C4 -154°; C2-C1-C12-C13 -112°; C2 on C3 equatorial; N7 on C6 equatorial; C9 on C10 equatorial | 0.00 |
| 2 | C1-C2-C3-C4 -129°; C2-C1-C12-C13 -76°; C2 on C3 equatorial; N7 on C6 equatorial; C9 on C10 equatorial | 5.41 |
| 3 | C1-C2-C3-C4 -125°; C2-C1-C12-C13 69°; C2 on C3 equatorial; N7 on C6 equatorial; C9 on C10 equatorial | 9.73 |
| 4 | C1-C2-C3-C4 -131°; C2-C1-C12-C13 72°; C2 on C3 equatorial; N7 on C6 equatorial; C9 on C10 equatorial | 9.81 |
| 5 | C1-C2-C3-C4 -128°; C2-C1-C12-C13 -141°; C2 on C3 equatorial; N7 on C6 equatorial; C9 on C10 equatorial | 15.20 |